**Bond dissociation enthalpies, calculated (gas phase, 298.15 K, ±0.03 eV)**

CCc1cccc(C(=O)NCC(=O)O)c1:

bond: radicals formed, bond dissociation enthalpy (eV)
C-C: methyl radical ([CH3]) + [CH2]c1cccc(C(=O)NCC(=O)O)c1, 3.377
C-C: ethyl radical ([CH2]C) + O=C(O)CNC(=O)c1c[c]ccc1, 4.448
C-C: CCc1c[c]ccc1 + O=[C]NCC(=O)O, 4.436
C-N: CCc1cccc([C]=O)c1 + [NH]CC(=O)O, 4.192
C-N: CCc1cccc(C([NH])=O)c1 + [CH2]C(=O)O, 3.934
C-C: [CH2]NC(=O)c1cccc(CC)c1 + O=[C]O, 3.730
C-O: CCc1cccc(C(=O)NC[C]=O)c1 + hydroxyl radical ([OH]), 4.814
C-H: [CH2]Cc1cccc(C(=O)NCC(=O)O)c1 + hydrogen atom ([H]), 4.416
C-H: C[CH]c1cccc(C(=O)NCC(=O)O)c1 + hydrogen atom ([H]), 3.799
C-H: CCc1[c]ccc(C(=O)NCC(=O)O)c1 + hydrogen atom ([H]), 4.888
C-H: CCc1c[c]cc(C(=O)NCC(=O)O)c1 + hydrogen atom ([H]), 4.890
C-H: CCc1cc[c]c(C(=O)NCC(=O)O)c1 + hydrogen atom ([H]), 4.830
N-H: CCc1cccc(C(=O)[N]CC(=O)O)c1 + hydrogen atom ([H]), 4.697
C-H: CCc1cccc(C(=O)N[CH]C(=O)O)c1 + hydrogen atom ([H]), 3.614
O-H: CCc1cccc(C(=O)NCC([O])=O)c1 + hydrogen atom ([H]), 4.837
C-H: CCc1[c]c(C(=O)NCC(=O)O)ccc1 + hydrogen atom ([H]), 4.812

CCc1cccc(C(=O)NCC(C)(C)C)c1:

C-C: methyl radical ([CH3]) + [CH2]c1cccc(C(=O)NCC(C)(C)C)c1, 3.375
C-C: ethyl radical ([CH2]C) + CC(C)(C)CNC(=O)c1c[c]ccc1, 4.442
C-C: CCc1c[c]ccc1 + CC(C)(C)CN[C]=O, 4.383
C-N: CCc1cccc([C]=O)c1 + CC(C)(C)C[NH], 4.169
C-N: CCc1cccc(C([NH])=O)c1 + [CH2]C(C)(C)C, 4.158
C-C: [CH2]NC(=O)c1cccc(CC)c1 + tert-butyl radical (C[C](C)C), 3.517
C-C: CCc1cccc(C(=O)NC[C](C)C)c1 + methyl radical ([CH3]), 3.823
C-H: [CH2]Cc1cccc(C(=O)NCC(C)(C)C)c1 + hydrogen atom ([H]), 4.416
C-H: C[CH]c1cccc(C(=O)NCC(C)(C)C)c1 + hydrogen atom ([H]), 3.794
C-H: CCc1[c]ccc(C(=O)NCC(C)(C)C)c1 + hydrogen atom ([H]), 4.888
C-H: CCc1c[c]cc(C(=O)NCC(C)(C)C)c1 + hydrogen atom ([H]), 4.883
C-H: CCc1cc[c]c(C(=O)NCC(C)(C)C)c1 + hydrogen atom ([H]), 4.801
N-H: CCc1cccc(C(=O)[N]CC(C)(C)C)c1 + hydrogen atom ([H]), 4.572
C-H: CCc1cccc(C(=O)N[CH]C(C)(C)C)c1 + hydrogen atom ([H]), 4.074
C-H: [CH2]C(C)(C)CNC(=O)c1cccc(CC)c1 + hydrogen atom ([H]), 4.421
C-H: CCc1[c]c(C(=O)NCC(C)(C)C)ccc1 + hydrogen atom ([H]), 4.787

CCc1cccc(C(=O)NCC(C)=O)c1:

C-C: methyl radical ([CH3]) + [CH2]c1cccc(C(=O)NCC(C)=O)c1, 3.375
C-C: ethyl radical ([CH2]C) + CC(=O)CNC(=O)c1c[c]ccc1, 4.444
C-C: CCc1c[c]ccc1 + CC(=O)CN[C]=O, 4.428
C-N: CCc1cccc([C]=O)c1 + CC(=O)C[NH], 4.226
C-N: CCc1cccc(C([NH])=O)c1 + [CH2]C(C)=O, 3.918
C-C: [CH2]NC(=O)c1cccc(CC)c1 + acetyl radical (C[C]=O), 3.396
C-C: CCc1cccc(C(=O)NC[C]=O)c1 + methyl radical ([CH3]), 3.805
C-H: [CH2]Cc1cccc(C(=O)NCC(C)=O)c1 + hydrogen atom ([H]), 4.431
C-H: C[CH]c1cccc(C(=O)NCC(C)=O)c1 + hydrogen atom ([H]), 3.796
C-H: CCc1[c]ccc(C(=O)NCC(C)=O)c1 + hydrogen atom ([H]), 4.887
C-H: CCc1c[c]cc(C(=O)NCC(C)=O)c1 + hydrogen atom ([H]), 4.887
C-H: CCc1cc[c]c(C(=O)NCC(C)=O)c1 + hydrogen atom ([H]), 4.832
N-H: CCc1cccc(C(=O)[N]CC(C)=O)c1 + hydrogen atom ([H]), 4.691
C-H: CCc1cccc(C(=O)N[CH]C(C)=O)c1 + hydrogen atom ([H]), 3.511
C-H: [CH2]C(=O)CNC(=O)c1cccc(CC)c1 + hydrogen atom ([H]), 4.175
C-H: CCc1[c]c(C(=O)NCC(C)=O)ccc1 + hydrogen atom ([H]), 4.815

CCc1cccc(C(=O)NCC(F)(F)F)c1:

C-C: methyl radical ([CH3]) + [CH2]c1cccc(C(=O)NCC(F)(F)F)c1, 3.384
C-C: ethyl radical ([CH2]C) + O=C(NCC(F)(F)F)c1c[c]ccc1, 4.460
C-C: CCc1c[c]ccc1 + O=[C]NCC(F)(F)F, 4.446
C-N: CCc1cccc([C]=O)c1 + [NH]CC(F)(F)F, 4.197
C-N: CCc1cccc(C([NH])=O)c1 + [CH2]C(F)(F)F, 4.140
C-C: [CH2]NC(=O)c1cccc(CC)c1 + F[C](F)F, 4.006
C-F: CCc1cccc(C(=O)NC[C](F)F)c1 + fluorine atom ([F]), 5.547
C-H: [CH2]Cc1cccc(C(=O)NCC(F)(F)F)c1 + hydrogen atom ([H]), 4.419
C-H: C[CH]c1cccc(C(=O)NCC(F)(F)F)c1 + hydrogen atom ([H]), 3.798
C-H: CCc1[c]ccc(C(=O)NCC(F)(F)F)c1 + hydrogen atom ([H]), 4.893
C-H: CCc1c[c]cc(C(=O)NCC(F)(F)F)c1 + hydrogen atom ([H]), 4.895
C-H: CCc1cc[c]c(C(=O)NCC(F)(F)F)c1 + hydrogen atom ([H]), 4.815
N-H: CCc1cccc(C(=O)[N]CC(F)(F)F)c1 + hydrogen atom ([H]), 4.657
C-H: CCc1cccc(C(=O)N[CH]C(F)(F)F)c1 + hydrogen atom ([H]), 4.081
C-H: CCc1[c]c(C(=O)NCC(F)(F)F)ccc1 + hydrogen atom ([H]), 4.800

CCc1cccc(C(=O)NCC(N)=O)c1:

C-C: methyl radical ([CH3]) + [CH2]c1cccc(C(=O)NCC(N)=O)c1, 3.382
C-C: ethyl radical ([CH2]C) + NC(=O)CNC(=O)c1c[c]ccc1, 4.459
C-C: CCc1c[c]ccc1 + NC(=O)CN[C]=O, 4.452
C-N: CCc1cccc([C]=O)c1 + [NH]CC(N)=O, 4.156
C-N: CCc1cccc(C([NH])=O)c1 + [CH2]C(N)=O, 4.030
C-C: [CH2]NC(=O)c1cccc(CC)c1 + N[C]=O, 3.566
C-N: CCc1cccc(C(=O)NC[C]=O)c1 + amino radical ([NH2]), 4.424
C-H: [CH2]Cc1cccc(C(=O)NCC(N)=O)c1 + hydrogen atom ([H]), 4.417
C-H: C[CH]c1cccc(C(=O)NCC(N)=O)c1 + hydrogen atom ([H]), 3.796
C-H: CCc1[c]ccc(C(=O)NCC(N)=O)c1 + hydrogen atom ([H]), 4.894
C-H: CCc1c[c]cc(C(=O)NCC(N)=O)c1 + hydrogen atom ([H]), 4.894
C-H: CCc1cc[c]c(C(=O)NCC(N)=O)c1 + hydrogen atom ([H]), 4.819
N-H: CCc1cccc(C(=O)[N]CC(N)=O)c1 + hydrogen atom ([H]), 4.641
C-H: CCc1cccc(C(=O)N[CH]C(N)=O)c1 + hydrogen atom ([H]), 3.661
N-H: CCc1cccc(C(=O)NCC([NH])=O)c1 + hydrogen atom ([H]), 4.968
C-H: CCc1[c]c(C(=O)NCC(N)=O)ccc1 + hydrogen atom ([H]), 4.804

CCc1cccc(C(=O)NCC2CC2)c1:

C-C: methyl radical ([CH3]) + [CH2]c1cccc(C(=O)NCC2CC2)c1, 3.374
C-C: ethyl radical ([CH2]C) + O=C(NCC1CC1)c1c[c]ccc1, 4.447
C-C: CCc1c[c]ccc1 + O=[C]NCC1CC1, 4.379
C-N: CCc1cccc([C]=O)c1 + [NH]CC1CC1, 4.169
C-N: CCc1cccc(C([NH])=O)c1 + [CH2]C1CC1, 3.987
C-C: [CH2]NC(=O)c1cccc(CC)c1 + [CH]1CC1, 3.994
C-H: [CH2]Cc1cccc(C(=O)NCC2CC2)c1 + hydrogen atom ([H]), 4.415
C-H: C[CH]c1cccc(C(=O)NCC2CC2)c1 + hydrogen atom ([H]), 3.794
C-H: CCc1[c]ccc(C(=O)NCC2CC2)c1 + hydrogen atom ([H]), 4.886
C-H: CCc1c[c]cc(C(=O)NCC2CC2)c1 + hydrogen atom ([H]), 4.883
C-H: CCc1cc[c]c(C(=O)NCC2CC2)c1 + hydrogen atom ([H]), 4.815
N-H: CCc1cccc(C(=O)[N]CC2CC2)c1 + hydrogen atom ([H]), 4.595
C-H: CCc1cccc(C(=O)N[CH]C2CC2)c1 + hydrogen atom ([H]), 3.983
C-H: CCc1cccc(C(=O)NC[C]2CC2)c1 + hydrogen atom ([H]), 4.641
C-H: CCc1cccc(C(=O)NCC2[CH]C2)c1 + hydrogen atom ([H]), 4.717
C-H: CCc1[c]c(C(=O)NCC2CC2)ccc1 + hydrogen atom ([H]), 4.794

CCc1cccc(C(=O)NCCN)c1:

C-C: methyl radical ([CH3]) + [CH2]c1cccc(C(=O)NCCN)c1, 3.361
C-C: ethyl radical ([CH2]C) + NCCNC(=O)c1c[c]ccc1, 4.428
C-C: CCc1c[c]ccc1 + NCCN[C]=O, 4.376
C-N: CCc1cccc([C]=O)c1 + [NH]CCN, 4.190
C-N: CCc1cccc(C([NH])=O)c1 + [CH2]CN, 4.182
C-C: [CH2]NC(=O)c1cccc(CC)c1 + [CH2]N, 3.354
C-N: [CH2]CNC(=O)c1cccc(CC)c1 + amino radical ([NH2]), 3.811
C-H: [CH2]Cc1cccc(C(=O)NCCN)c1 + hydrogen atom ([H]), 4.417
C-H: C[CH]c1cccc(C(=O)NCCN)c1 + hydrogen atom ([H]), 3.835
C-H: CCc1[c]ccc(C(=O)NCCN)c1 + hydrogen atom ([H]), 4.886
C-H: CCc1c[c]cc(C(=O)NCCN)c1 + hydrogen atom ([H]), 4.881
C-H: CCc1cc[c]c(C(=O)NCCN)c1 + hydrogen atom ([H]), 4.817
N-H: CCc1cccc(C(=O)[N]CCN)c1 + hydrogen atom ([H]), 4.611
C-H: CCc1cccc(C(=O)N[CH]CN)c1 + hydrogen atom ([H]), 3.967
C-H: CCc1cccc(C(=O)NC[CH]N)c1 + hydrogen atom ([H]), 3.960
N-H: CCc1cccc(C(=O)NCC[NH])c1 + hydrogen atom ([H]), 4.329
C-H: CCc1[c]c(C(=O)NCCN)ccc1 + hydrogen atom ([H]), 4.803

CCc1cccc(C(=O)NCN(C)C)c1:

C-C: methyl radical ([CH3]) + [CH2]c1cccc(C(=O)NCN(C)C)c1, 3.375
C-C: ethyl radical ([CH2]C) + CN(C)CNC(=O)c1c[c]ccc1, 4.448
C-C: CCc1c[c]ccc1 + CN(C)CN[C]=O, 4.366
C-N: CCc1cccc([C]=O)c1 + CN(C)C[NH], 4.192
C-N: CCc1cccc(C([NH])=O)c1 + [CH2]N(C)C, 3.856
C-N: [CH2]NC(=O)c1cccc(CC)c1 + C[N]C, 3.273
C-N: CCc1cccc(C(=O)NC[N]C)c1 + methyl radical ([CH3]), 3.451
C-H: [CH2]Cc1cccc(C(=O)NCN(C)C)c1 + hydrogen atom ([H]), 4.418
C-H: C[CH]c1cccc(C(=O)NCN(C)C)c1 + hydrogen atom ([H]), 3.828
C-H: CCc1[c]ccc(C(=O)NCN(C)C)c1 + hydrogen atom ([H]), 4.889
C-H: CCc1c[c]cc(C(=O)NCN(C)C)c1 + hydrogen atom ([H]), 4.886
C-H: CCc1cc[c]c(C(=O)NCN(C)C)c1 + hydrogen atom ([H]), 4.808
N-H: CCc1cccc(C(=O)[N]CN(C)C)c1 + hydrogen atom ([H]), 4.602
C-H: CCc1cccc(C(=O)N[CH]N(C)C)c1 + hydrogen atom ([H]), 4.023
C-H: [CH2]N(C)CNC(=O)c1cccc(CC)c1 + hydrogen atom ([H]), 3.989
C-H: CCc1[c]c(C(=O)NCN(C)C)ccc1 + hydrogen atom ([H]), 4.793